Bond lengths and angles of NN[C@@H]1CCN[C@H]2CCNCN[C@H]2N1, computed (isolated molecules, atoms numbered as in the SMILES, hydrogens last)

bond: length (Å)
- N1-N2: 1.435
- N2-C3: 1.454
- C3-C4: 1.520
- C4-C5: 1.533
- C5-N6: 1.455
- N6-C7: 1.458
- C7-C8: 1.528
- C8-C9: 1.528
- C9-N10: 1.461
- N10-C11: 1.444
- C11-N12: 1.465
- N12-C13: 1.470
- C13-N14: 1.454
- N14-C3: 1.469
- C13-C7: 1.543

angle: value (degrees)
- N1-N2-C3: 110.9
- N2-C3-C4: 107.8
- N2-C3-N14: 109.6
- C4-C3-N14: 110.7
- C3-C4-C5: 114.0
- C4-C5-N6: 116.6
- C5-N6-C7: 115.9
- N6-C7-C8: 109.5
- N6-C7-C13: 111.4
- C8-C7-C13: 111.7
- C7-C8-C9: 115.6
- C8-C9-N10: 113.7
- C9-N10-C11: 116.7
- N10-C11-N12: 113.9